# Computed reaction enthalpies from bond strengths (isolated molecules, 298.15 K, bond dissociation enthalpies in kcal/mol, ±0.6 kcal/mol)

O=[N+]([O-])c1ccc(C=CCl)cc1 + N → NC=CCl + O=[N+]([O-])c1ccccc1: ΔH 5.9 kcal/mol
  broken: C-C in O=[N+]([O-])c1ccc(C=CCl)cc1 117.2, N-H in N 107.2
  formed: C-N in NC=CCl 105.1, C-H in O=[N+]([O-])c1ccccc1 113.4